**Calculated proton affinities (isolated molecules, 298.15 K, ±0.02 eV)**

C=CCC(=O)NCC=O:

{"ion_formed": "C=CCC(=[OH+])NCC=O", "atom": "O", "proton_affinity_ev": 9.305}

COC(=O)COC(=O)NCF:

{"ion_formed": "COC(=O)COC(=[OH+])NCF", "atom": "O", "proton_affinity_ev": 9.037}

COCOC(=O)c1cccc(C(N)=O)c1:

{"ion_formed": "COCOC(=O)c1cccc(C(N)=[OH+])c1", "atom": "O", "proton_affinity_ev": 9.187}
{"ion_formed": "COCOC(=[OH+])c1cccc(C(N)=O)c1", "atom": "O", "proton_affinity_ev": 8.950}
{"ion_formed": "COC[OH+]C(=O)c1cccc(C(N)=O)c1", "atom": "O", "proton_affinity_ev": 8.036}

Nc1nn[nH]c1OCC#Cc1ccc2c3c(nnc2c1)CC3:

{"ion_formed": "Nc1nn[nH]c1OCC#Cc1ccc2c3c(n[nH+]c2c1)CC3", "atom": "N", "proton_affinity_ev": 10.196}
{"ion_formed": "Nc1nn[nH]c1OCC#Cc1ccc2c3c([nH+]nc2c1)CC3", "atom": "N", "proton_affinity_ev": 9.975}
{"ion_formed": "Nc1[nH+]n[nH]c1OCC#Cc1ccc2c3c(nnc2c1)CC3", "atom": "N", "proton_affinity_ev": 9.774}
{"ion_formed": "Nc1n[nH+][nH]c1OCC#Cc1ccc2c3c(nnc2c1)CC3", "atom": "N", "proton_affinity_ev": 9.542}
{"ion_formed": "[NH3+]c1nn[nH]c1OCC#Cc1ccc2c3c(nnc2c1)CC3", "atom": "N", "proton_affinity_ev": 9.329}
{"ion_formed": "Nc1nn[nH]c1[OH+]CC#Cc1ccc2c3c(nnc2c1)CC3", "atom": "O", "proton_affinity_ev": 7.788}

NCc1ccccc1Br:

{"ion_formed": "[NH3+]Cc1ccccc1Br", "atom": "N", "proton_affinity_ev": 9.630}

CC(=O)c1ccc(C#N)nc1:

{"ion_formed": "CC(=O)c1ccc(C#N)[nH+]c1", "atom": "N", "proton_affinity_ev": 8.959}
{"ion_formed": "CC(=[OH+])c1ccc(C#N)nc1", "atom": "O", "proton_affinity_ev": 8.256}
{"ion_formed": "CC(=O)c1ccc(C#[NH+])nc1", "atom": "N", "proton_affinity_ev": 8.181}

Nc1cc(CO)ccn1:

{"ion_formed": "Nc1cc(CO)cc[nH+]1", "atom": "N", "proton_affinity_ev": 10.035}
{"ion_formed": "[NH3+]c1cc(CO)ccn1", "atom": "N", "proton_affinity_ev": 9.208}
{"ion_formed": "Nc1cc(C[OH2+])ccn1", "atom": "O", "proton_affinity_ev": 8.138}

O=Cc1cc2cccc([N+](=O)[O-])c2[nH]1:

{"ion_formed": "O=[N+]([O-])c1cccc2cc(C=[OH+])[nH]c12", "atom": "O", "proton_affinity_ev": 8.751}

NCc1cccc2ccc(C3CC3)cc12:

{"ion_formed": "[NH3+]Cc1cccc2ccc(C3CC3)cc12", "atom": "N", "proton_affinity_ev": 9.772}

C#COc1cnc(O)s1:

{"ion_formed": "C#COc1c[nH+]c(O)s1", "atom": "N", "proton_affinity_ev": 9.142}
{"ion_formed": "C#C[OH+]c1cnc(O)s1", "atom": "O", "proton_affinity_ev": 6.713}

O=CC1CCCC(C(=O)O)C1:

{"ion_formed": "O=CC1CCCC(C(O)=[OH+])C1", "atom": "O", "proton_affinity_ev": 8.563}

O=C(O)COC(=O)CCc1ccccc1:

{"ion_formed": "O=C(O)COC(=[OH+])CCc1ccccc1", "atom": "O", "proton_affinity_ev": 8.930}
{"ion_formed": "O=C(O)C[OH+]C(=O)CCc1ccccc1", "atom": "O", "proton_affinity_ev": 8.193}